## Geometry and vibrations of C=COCO, C3H6O2 (calculated, gas phase, Å, at the energy minimum)

11
C=COCO C3H6O2
C 0.920 -1.296 -0.227
C 0.812 -0.491 0.827
O 0.063 0.644 0.936
C -0.532 1.122 -0.246
O -1.609 0.346 -0.675
H 0.357 -1.159 -1.135
H 1.586 -2.141 -0.154
H 1.344 -0.673 1.749
H -0.837 2.139 -0.007
H 0.193 1.115 -1.058
H -2.297 0.394 -0.008

Frequencies (harmonic, cm-1): 155, 191, 298, 360, 489, 653, 716, 856, 906, 990, 1017, 1075, 1118, 1229, 1301, 1356, 1403, 1430, 1464, 1530, 1685, 3065, 3126, 3182, 3213, 3279, 3842
Zero-point energy: 57.1 kcal/mol
Entropy at 298.15 K (vibrations below 60 cm^-1 counted as 60): 308.3 J/(mol K)
Rotational constants (GHz): 9.498, 4.140, 3.220